# Heats of reaction (computed, gas phase, 298.15 K, ±3 kJ/mol)

reaction,ΔH (kJ/mol),ΔG (kJ/mol),log10 K
N#Cc1cccc(C(=O)O)c1 + ClCl ⇌ N#Cc1cc(Cl)cc(C(=O)O)c1 + Cl,-115,-113,19.8
N#Cc1cccc(C(=O)O)c1 + CO ⇌ COC(=O)c1cccc(C#N)c1 + O,-22,-17,3.0
N#Cc1cccc(N)c1 + ClCl ⇌ N#Cc1ccc(Cl)c(N)c1 + Cl,-125,-122,21.4
N#Cc1cccc(N)c1 + ClCl ⇌ N#Cc1cc(N)ccc1Cl + Cl,-112,-110,19.3
N#Cc1cccc(O)c1 + ClCl ⇌ N#Cc1cc(O)cc(Cl)c1 + Cl,-117,-115,20.1
N#Cc1cccc(O)c1 + ClCl ⇌ N#Cc1cc(O)ccc1Cl + Cl,-111,-109,19.2
NC(=O)c1cccc(-c2ccccc2)c1 + O[N+](=O)[O-] ⇌ NC(=O)c1cccc(-c2ccccc2)c1[N+](=O)[O-] + O,-97,-90,15.8
NC(=O)c1cccc(-c2ccccc2)c1 + ClCl ⇌ NC(=O)c1cccc(-c2ccccc2Cl)c1 + Cl,-118,-115,20.1
Nc1cccc(-c2ccccc2)c1 + ClCl ⇌ Nc1cccc(-c2cccc(Cl)c2)c1 + Cl,-124,-121,21.3
Nc1cccc(-c2ccccc2)c1 + O[N+](=O)[O-] ⇌ Nc1cccc(-c2ccccc2)c1[N+](=O)[O-] + O,-115,-108,18.8
Nc1cccc(C2CC2)c1 + O[N+](=O)[O-] ⇌ Nc1cccc(C2CC2)c1[N+](=O)[O-] + O,-122,-114,20.0
Nc1cccc(C2CC2)c1 + ClCl ⇌ Nc1cccc(C2CC2Cl)c1 + Cl,-116,-115,20.1
Nc1cccc(C=O)c1 + C ⇌ C=O + Cc1cccc(N)c1,55,47,-8.2
Nc1cccc(C=O)c1 + OO ⇌ Nc1cccc(C(=O)O)c1 + O,-364,-358,62.7
Nc1cccc(CO)c1 ⇌ Nc1cccc(C=O)c1 + [H][H],56,22,-3.8
Nc1cccc(CO)c1 + O[N+](=O)[O-] ⇌ Nc1cc(CO)ccc1[N+](=O)[O-] + O,-136,-131,23.0
O=C(O)c1cccc(Br)c1 + O[N+](=O)[O-] ⇌ O=C(O)c1cc(Br)cc([N+](=O)[O-])c1 + O,-116,-110,19.3
O=C(O)c1cccc(Br)c1 + C ⇌ Cc1cccc(Br)c1 + O=CO,38,26,-4.6
O=C(O)c1cccc(C(F)(F)F)c1 + O[N+](=O)[O-] ⇌ O=C(O)c1cc([N+](=O)[O-])cc(C(F)(F)F)c1 + O,-114,-108,18.9
O=C(O)c1cccc(C(F)(F)F)c1 + C ⇌ Cc1cccc(C(=O)O)c1 + FC(F)F,18,8,-1.3
O=C(O)c1cccc(CO)c1 + C ⇌ CO + Cc1cccc(C(=O)O)c1,19,8,-1.5
O=C(O)c1cccc(CO)c1 + ClCl ⇌ O=C(O)c1cccc(C(O)Cl)c1 + Cl,-137,-133,23.3
O=C(O)c1cccc(F)c1 ⇌ Fc1ccccc1 + O=C=O,-20,-63,11.0
O=C(O)c1cccc(F)c1 + O[N+](=O)[O-] ⇌ O=C(O)c1cc(F)ccc1[N+](=O)[O-] + O,-91,-85,14.8